Bonds broken and formed (computed, gas phase, 298.15 K, bond dissociation enthalpies in kJ/mol, from a machine-learned potential, ±2 kJ/mol):

CC(C)(C)C(C)(C)CC(=O)O + S (hydrogen sulfide) → CC(C)(C)S + CC(C)CC(=O)O; broken C-C in CC(C)(C)C(C)(C)CC(=O)O 324.9, S-H in S (hydrogen sulfide) 380.5; formed C-S in CC(C)(C)S 305.4, C-H in CC(C)CC(=O)O 406.1; ΔH 705.4 - 711.5 = -6.1 kJ/mol

CC(C)CCCCC(N)=O + S (hydrogen sulfide) → NC(=O)CCCCS + CCC (propane); broken C-C in CC(C)CCCCC(N)=O 366.0, S-H in S (hydrogen sulfide) 380.5; formed C-S in NC(=O)CCCCS 315.8, C-H in CCC (propane) 411.8; ΔH 746.5 - 727.6 = 18.9 kJ/mol